## Conformers (calculated, isolated molecules, atoms numbered as in the SMILES, hydrogens last, ±0.1 kcal/mol)

### C[P@](CNO)N[C@]1(Cl)O[C@]1(NN)[C@@H](N[C@@H]1CCOC1)[Si](C)(C)C

conformer: shape | energy above the lowest (kcal/mol)
- 1: C1-P2-C3-N4 -180°; P2-C3-N4-O5 -76°; C3-N4-O5-H30 108°; C1-P2-N6-C7 -103°; P2-N6-C7-Cl8 105°; hydrogen bond O5-H···O18 1.78 Å | 0.00
- 2: C1-P2-C3-N4 173°; P2-C3-N4-O5 -79°; C3-N4-O5-H30 113°; C1-P2-N6-C7 17°; P2-N6-C7-Cl8 69°; hydrogen bond N6-H···N14 1.98 Å | 6.97
- 3: C1-P2-C3-N4 78°; P2-C3-N4-O5 175°; C3-N4-O5-H30 124°; C1-P2-N6-C7 146°; P2-N6-C7-Cl8 55° | 10.59

### C[P@](CNO)N[C@]1(Cl)O[C@@]1(NN)[C@@H](N[C@H]1CCOC1)[Si](C)(C)C

- 1: C1-P2-C3-N4 -55°; P2-C3-N4-O5 -169°; C3-N4-O5-H30 105°; C1-P2-N6-C7 -173°; P2-N6-C7-Cl8 105° | 0.00
- 2: C1-P2-C3-N4 174°; P2-C3-N4-O5 69°; C3-N4-O5-H30 -64°; C1-P2-N6-C7 -146°; P2-N6-C7-Cl8 60°; hydrogen bond O5-H···O9 1.99 Å; hydrogen bond N11-H···N14 2.23 Å; hydrogen bond N12-H···O5 2.15 Å | 3.76
- 3: C1-P2-C3-N4 -31°; P2-C3-N4-O5 -69°; C3-N4-O5-H30 141°; C1-P2-N6-C7 -151°; P2-N6-C7-Cl8 -48°; hydrogen bond N6-H···O5 2.18 Å; hydrogen bond N14-H···O9 2.19 Å | 3.83
- 4: C1-P2-C3-N4 -46°; P2-C3-N4-O5 -163°; C3-N4-O5-H30 -122°; C1-P2-N6-C7 -173°; P2-N6-C7-Cl8 63° | 4.04
- 5: C1-P2-C3-N4 -52°; P2-C3-N4-O5 -171°; C3-N4-O5-H30 119°; C1-P2-N6-C7 -163°; P2-N6-C7-Cl8 -83° | 4.34

### CCO[C@H]1C[C@@H](C(=O)OC)c2nc(C(N)=O)sc2[C@H]1SC

- 1: C1-C2-O3-C4 -175°; C2-O3-C4-C5 120°; C5-C6-C7-O8 -48°; C6-C7-O9-C10 179°; N12-C13-C14-N15 1° | 0.00
- 2: C1-C2-O3-C4 -175°; C2-O3-C4-C5 159°; C5-C6-C7-O8 87°; C6-C7-O9-C10 176°; N12-C13-C14-N15 2° | 0.09
- 3: C1-C2-O3-C4 179°; C2-O3-C4-C5 82°; C5-C6-C7-O8 52°; C6-C7-O9-C10 -178°; N12-C13-C14-N15 0° | 0.52
- 4: C1-C2-O3-C4 85°; C2-O3-C4-C5 86°; C5-C6-C7-O8 54°; C6-C7-O9-C10 -179°; N12-C13-C14-N15 1° | 1.03
- 5: C1-C2-O3-C4 177°; C2-O3-C4-C5 79°; C5-C6-C7-O8 87°; C6-C7-O9-C10 176°; N12-C13-C14-N15 1° | 1.98

### CCO[C@H]1C[C@@H](C(=O)OC)c2nc(C(N)=O)sc2[C@@H]1SC

- 1: C1-C2-O3-C4 180°; C2-O3-C4-C5 85°; C5-C6-C7-O8 48°; C6-C7-O9-C10 -178°; N12-C13-C14-N15 -1° | 0.00
- 2: C1-C2-O3-C4 -178°; C2-O3-C4-C5 91°; C5-C6-C7-O8 -113°; C6-C7-O9-C10 179°; N12-C13-C14-N15 0° | 0.03
- 3: C1-C2-O3-C4 85°; C2-O3-C4-C5 89°; C5-C6-C7-O8 47°; C6-C7-O9-C10 -178°; N12-C13-C14-N15 0° | 0.72
- 4: C1-C2-O3-C4 -74°; C2-O3-C4-C5 119°; C5-C6-C7-O8 -112°; C6-C7-O9-C10 180°; N12-C13-C14-N15 0° | 0.75
- 5: C1-C2-O3-C4 -72°; C2-O3-C4-C5 114°; C5-C6-C7-O8 -107°; C6-C7-O9-C10 -180°; N12-C13-C14-N15 0° | 1.11

### C=C(CO/C=C/Br)N(C)C

- 1: C1-C2-C3-O4 -101°; C2-C3-O4-C5 -179°; C3-O4-C5-C6 0°; C1-C2-N8-C9 144° | 0.00
- 2: C1-C2-C3-O4 -109°; C2-C3-O4-C5 64°; C3-O4-C5-C6 -171°; C1-C2-N8-C9 147° | 0.94
- 3: C1-C2-C3-O4 -108°; C2-C3-O4-C5 66°; C3-O4-C5-C6 173°; C1-C2-N8-C9 147° | 0.98
- 4: C1-C2-C3-O4 12°; C2-C3-O4-C5 -178°; C3-O4-C5-C6 -1°; C1-C2-N8-C9 4° | 1.29
- 5: C1-C2-C3-O4 121°; C2-C3-O4-C5 -76°; C3-O4-C5-C6 5°; C1-C2-N8-C9 -9° | 1.30

### C=C(CO/C=C\Br)N(C)C

- 1: C1-C2-C3-O4 -109°; C2-C3-O4-C5 66°; C3-O4-C5-C6 -164°; C1-C2-N8-C9 146° | 0.00
- 2: C1-C2-C3-O4 -109°; C2-C3-O4-C5 67°; C3-O4-C5-C6 -169°; C1-C2-N8-C9 146° | 0.02
- 3: C1-C2-C3-O4 -104°; C2-C3-O4-C5 -178°; C3-O4-C5-C6 165°; C1-C2-N8-C9 6° | 1.35